# Bonds broken and formed, computed (isolated molecules, 298.15 K, bond dissociation enthalpies in kcal/mol, ±0.5 kcal/mol)

C=CC(F)CP(C)C + OO -> C=CO + CP(C)CC(O)F: ΔH -63.8 kcal/mol
  broken: C-C in C=CC(F)CP(C)C 100.1, O-O in OO 50.1
  formed: C-O in C=CO 109.7, C-O in CP(C)CC(O)F 104.3

C=COC(C=C)C=C + O -> C=CC(C=C)OC(=C)O + [H][H]: ΔH 11.0 kcal/mol
  broken: C-H in C=COC(C=C)C=C 108.8, O-H in O 118.6
  formed: C-O in C=CC(C=C)OC(=C)O 112.3, H-H in [H][H] 104.1